Calculated bond dissociation enthalpy by substituent (gas phase, 298.15 K, ±0.02 eV)

substituent	molecule	product	bond dissociation enthalpy (eV)
4-(trifluoromethyl)phenyl	CSCc1ccc(C(F)(F)F)cc1	C[S] + [CH2]c1ccc(C(F)(F)F)cc1	2.666
methylthio	CSCSC	C[S] + [CH2]SC	2.881
acetoxy	CSCOC(C)=O	C[S] + [CH2]OC(C)=O	3.118
4-cyanophenyl	CSCc1ccc(C#N)cc1	C[S] + [CH2]c1ccc(C#N)cc1	2.634
oxiranyl	CSCC1CO1	C[S] + [CH2]C1CO1	3.080
hydroxymethyl	CSCCO	C[S] + [CH2]CO	3.242
allyl	C=CCCSC	[CH2]CC=C + C[S]	3.159
cyclopropyl	CSCC1CC1	C[S] + [CH2]C1CC1	3.044